Computed bonds broken and formed (gas phase, 298.15 K, bond dissociation enthalpies in kJ/mol, from a machine-learned potential, ±2 kJ/mol):

CC(C)(C)C1CC(C(N)=O)C(=O)O1 + F (hydrogen fluoride) → NC(=O)C1CC(F)OC1=O + CC(C)C (isobutane)
Broken: C-C in CC(C)(C)C1CC(C(N)=O)C(=O)O1 367.0, F-H in F (hydrogen fluoride) 570.3
Formed: C-F in NC(=O)C1CC(F)OC1=O 493.0, C-H in CC(C)C (isobutane) 404.9
ΔH = 937.3 - 897.9 = 39.4 kJ/mol